# Bonds broken and formed (computed, gas phase, 298.15 K, bond dissociation enthalpies in kcal/mol, from a machine-learned potential, ±0.5 kcal/mol)

COCNc1cccc(Cl)c1 + N → COCNN + Clc1ccccc1
Broken: N-C in COCNc1cccc(Cl)c1 102.1, N-H in N 107.2
Formed: N-N in COCNN 66.6, C-H in Clc1ccccc1 112.9
ΔH = 209.3 - 179.5 = 29.8 kcal/mol